Distorted molecules, calculated positions (Å) and forces (eV/Å, ±0.009). Atoms in the order of the SMILES, hydrogens last

C=C[C@H](CN)S/C=C/[C@H]1CO1

Energy above the relaxed shape: 1.659 eV

atom,x (Å),y (Å),z (Å),Fx (eV/Å),Fy (eV/Å),Fz (eV/Å)
C1,1.835,-0.637,2.016,3.919,3.023,0.990
C2,0.796,-1.352,1.813,-2.815,-2.112,1.242
C3,0.335,-1.971,0.573,-0.108,0.180,-1.599
C4,1.287,-1.895,-0.648,-2.864,1.201,0.223
N5,0.761,-2.704,-1.757,-7.263,-0.195,8.459
S6,-1.353,-1.345,0.250,-0.222,0.433,-0.778
C7,-0.989,0.330,-0.090,-1.275,2.055,-1.540
C8,-1.652,1.213,-0.954,2.197,-2.933,3.123
C9,-1.430,2.623,-1.019,2.211,-0.232,1.088
C10,-1.582,3.519,0.063,0.459,-1.223,2.896
O11,-0.227,3.162,-0.291,-1.355,-0.619,-0.107
H12,2.551,-0.329,1.230,-0.537,-0.365,0.431
H13,2.082,-0.225,3.031,-0.393,-0.526,-1.144
H14,0.145,-1.558,2.685,0.335,0.076,-0.587
H15,0.104,-3.013,0.681,0.024,-0.710,0.444
H16,2.198,-2.226,-0.294,2.030,-1.158,0.392
H17,1.433,-0.835,-0.887,-0.112,0.016,-0.203
H18,1.327,-2.613,-2.400,6.722,0.847,-8.492
H19,-0.172,-2.331,-2.028,1.149,-0.412,0.233
H20,-0.205,0.760,0.498,0.449,0.142,0.359
H21,-2.383,0.844,-1.567,-1.843,-0.937,-1.499
H22,-1.408,3.040,-1.945,-0.384,1.015,-2.718
H23,-1.765,4.527,-0.089,-0.663,1.727,-0.227
H24,-1.929,3.059,1.030,0.339,0.705,-0.985

O=C(Cc1ccncc1)O/N=C\F

Energy above the relaxed shape: 8.452 eV

atom,x (Å),y (Å),z (Å),Fx (eV/Å),Fy (eV/Å),Fz (eV/Å)
O1,0.990,0.770,-2.394,0.760,-3.114,3.848
C2,1.182,0.064,-1.368,-0.936,1.292,-3.544
C3,1.486,0.637,0.037,-1.940,2.877,-5.661
C4,0.130,0.727,0.592,-0.547,0.298,5.436
C5,-0.562,2.026,0.490,-3.660,-1.405,0.261
C6,-1.848,2.118,1.303,2.388,1.435,-2.631
N7,-2.207,1.223,2.373,-7.747,14.124,-4.564
C8,-1.615,0.282,2.523,12.672,-15.632,0.467
C9,-0.193,-0.212,1.705,-2.297,5.152,-2.456
O10,0.968,-1.384,-1.317,1.764,4.542,3.854
N11,0.490,-1.870,-2.418,-1.257,-2.992,-3.227
C12,0.367,-3.194,-2.299,-4.111,16.596,-20.732
F13,0.585,-3.713,-1.389,4.654,-13.353,19.693
H14,1.995,1.624,-0.205,-0.681,-1.234,0.742
H15,2.055,-0.033,0.459,3.122,-3.173,2.783
H16,-0.297,2.755,-0.443,-0.870,-1.730,2.649
H17,-2.552,2.977,0.931,1.195,-1.802,1.588
H18,-1.714,-0.587,3.152,-1.219,0.442,1.085
H19,0.577,-0.929,2.003,-0.790,-0.114,0.037
H20,0.240,-3.407,-3.360,-0.498,-2.208,0.371

N#Cc1ccc(/C=N/OC(=O)CCO)cc1

Energy above the relaxed shape: 0.165 eV

atom,x (Å),y (Å),z (Å),Fx (eV/Å),Fy (eV/Å),Fz (eV/Å)
N1,2.022,2.868,-6.210,-0.009,-0.004,0.027
C2,1.823,2.464,-5.143,0.017,0.006,-0.012
C3,1.580,1.957,-3.823,-0.063,-0.029,-0.020
C4,2.519,2.171,-2.816,0.131,0.049,0.097
C5,2.280,1.671,-1.543,1.714,0.377,1.827
C6,1.112,0.960,-1.270,0.102,0.018,0.127
C7,0.904,0.443,0.084,-0.036,-0.019,-0.004
N8,-0.160,-0.210,0.355,0.025,0.011,0.003
O9,-0.122,-0.595,1.710,-0.022,-0.010,0.006
C10,-1.222,-1.320,2.079,0.032,0.016,-0.006
O11,-2.111,-1.627,1.340,-0.014,-0.004,-0.005
C12,-1.132,-1.652,3.543,-0.006,0.001,0.017
C13,-2.255,-2.586,3.961,-0.012,0.015,0.027
O14,-3.526,-1.992,3.811,0.022,-0.004,0.036
C15,0.172,0.752,-2.286,-0.009,0.001,-0.041
C16,0.403,1.247,-3.556,0.030,0.013,0.009
H17,3.423,2.721,-3.032,-0.015,-0.009,-0.003
H18,3.078,1.848,-0.679,-1.862,-0.411,-2.012
H19,1.664,0.624,0.840,-0.006,0.003,-0.010
H20,-1.187,-0.718,4.105,-0.003,-0.007,-0.008
H21,-0.155,-2.093,3.742,0.004,0.003,-0.001
H22,-2.148,-2.826,5.017,0.004,-0.001,-0.013
H23,-2.188,-3.517,3.394,-0.002,-0.014,-0.008
H24,-3.654,-1.864,2.867,-0.011,0.002,-0.038
H25,-0.729,0.200,-2.067,-0.003,-0.001,0.009
H26,-0.315,1.091,-4.347,-0.005,-0.004,0.000

CSCC(=O)OCP(C)C

Energy above the relaxed shape: 2.648 eV

atom,x (Å),y (Å),z (Å),Fx (eV/Å),Fy (eV/Å),Fz (eV/Å)
C1,-2.418,-1.656,1.122,3.599,3.032,-0.012
S2,-0.888,-2.392,0.314,-0.962,-0.196,1.211
C3,-0.999,-1.756,-1.342,-5.334,5.058,3.497
C4,-0.896,-0.157,-1.290,11.513,-12.425,-2.277
O5,-1.678,0.558,-1.106,-10.999,10.194,2.359
O6,0.437,0.036,-1.434,1.197,1.375,-0.398
C7,0.890,1.423,-1.397,-3.911,0.265,3.348
P8,1.597,1.914,0.315,0.274,0.319,-1.810
C9,2.904,0.586,0.393,-0.794,1.531,0.395
C10,0.266,1.361,1.435,5.029,-5.963,-1.044
H11,-3.266,-1.940,0.614,-1.858,-0.510,-1.067
H12,-2.423,-1.933,2.153,0.037,-0.567,0.525
H13,-2.236,-0.494,1.128,-0.744,-2.202,-0.207
H14,-1.974,-1.852,-1.768,-0.624,-0.964,-0.334
H15,-0.283,-2.151,-1.836,4.669,-2.542,-3.513
H16,1.577,1.582,-2.124,2.043,0.266,-2.183
H17,-0.055,2.045,-1.576,1.491,-0.516,0.137
H18,2.433,-0.351,0.245,-0.175,-1.113,-0.080
H19,3.308,0.701,1.389,0.431,-0.369,0.154
H20,3.653,0.803,-0.364,0.031,-0.044,0.080
H21,-0.571,1.796,1.242,-5.079,3.078,-0.684
H22,0.684,1.403,2.389,0.095,0.632,1.783
H23,0.118,0.217,1.278,0.069,1.663,0.119

C=C[C@H](F)S/C=C\S

Energy above the relaxed shape: 0.524 eV

atom,x (Å),y (Å),z (Å),Fx (eV/Å),Fy (eV/Å),Fz (eV/Å)
C1,-1.630,-1.117,2.507,-0.801,1.622,2.494
C2,-0.709,-1.246,1.604,0.876,-0.220,-1.141
C3,0.033,-0.149,1.001,1.988,3.007,-0.202
F4,-0.113,1.128,1.719,-0.037,-1.785,-0.558
S5,-0.468,0.143,-0.687,-1.150,-0.388,-0.603
C6,0.695,1.298,-1.269,1.003,-1.475,-2.477
C7,1.294,1.166,-2.521,-1.420,-0.805,1.748
S8,1.052,-0.111,-3.766,-0.260,0.595,1.252
H9,-1.803,-0.122,2.964,-0.057,-0.733,-0.541
H10,-2.051,-1.942,3.042,-0.387,-0.434,-0.252
H11,-0.457,-2.184,1.177,0.193,-0.846,-0.186
H12,1.150,-0.259,0.913,-1.082,-0.296,0.646
H13,0.920,2.068,-0.584,0.435,0.902,0.314
H14,2.022,1.881,-2.820,0.331,0.541,-0.254
H15,0.179,-0.864,-3.041,0.368,0.316,-0.242

CCBCc1ccc(C(F)(F)F)cc1

Energy above the relaxed shape: 3.266 eV

atom,x (Å),y (Å),z (Å),Fx (eV/Å),Fy (eV/Å),Fz (eV/Å)
C1,-1.728,2.541,-2.210,-0.918,4.071,-2.879
C2,-1.277,1.566,-1.259,2.592,-1.340,0.320
B3,-2.445,0.779,-0.634,0.391,-1.138,0.407
C4,-1.977,-0.369,0.354,-3.070,0.576,-1.908
C5,-0.575,-0.594,0.469,1.073,-2.098,1.581
C6,0.056,-1.618,-0.328,5.514,3.891,5.866
C7,1.467,-1.881,0.053,-2.639,-0.437,-2.957
C8,2.096,-1.170,1.046,-1.909,2.464,1.489
C9,3.489,-1.299,1.266,2.916,-1.679,0.204
F10,3.940,-1.286,2.490,-0.308,3.102,3.522
F11,3.888,-2.516,1.041,0.492,-3.441,-3.465
F12,4.239,-0.468,0.549,0.082,0.618,-0.404
C13,1.474,-0.217,1.889,-4.229,-0.265,-0.403
C14,-0.027,-0.076,1.643,5.534,0.009,-0.550
H15,-2.320,2.281,-3.091,-0.484,-1.258,0.542
H16,-1.015,3.101,-2.798,1.390,-0.013,0.273
H17,-2.285,3.393,-1.836,-0.417,-0.064,0.772
H18,-0.482,1.957,-0.464,-1.725,-0.708,-1.570
H19,-0.643,0.836,-1.918,-0.884,0.553,1.541
H20,-3.625,0.940,-0.915,0.678,0.019,0.227
H21,-2.401,-1.288,0.028,-0.773,-0.914,-0.911
H22,-2.614,-0.250,1.207,0.337,0.389,1.336
H23,-0.366,-2.267,-0.934,-2.333,-2.382,-3.097
H24,2.020,-2.593,-0.632,-0.523,0.825,1.345
H25,1.936,0.327,2.769,-0.361,-1.001,-1.417
H26,-0.573,0.569,2.296,-0.428,0.223,0.134

CCC=[N+]=[N-]

Energy above the relaxed shape: 0.095 eV

atom,x (Å),y (Å),z (Å),Fx (eV/Å),Fy (eV/Å),Fz (eV/Å)
C1,0.102,0.690,1.254,-0.355,0.183,0.943
C2,-0.535,-0.224,0.227,-1.782,-0.451,0.954
C3,0.367,-0.731,-0.802,1.206,-0.517,-0.593
N4,0.279,-0.354,-2.036,-0.292,-0.287,1.202
N5,0.129,-0.056,-3.113,-0.079,0.482,-1.525
H6,0.915,0.187,1.792,-0.186,0.075,-0.146
H7,-0.652,1.016,2.014,0.593,-0.272,-0.595
H8,0.512,1.579,0.791,0.076,0.143,-0.112
H9,-1.375,0.281,-0.262,0.192,0.111,0.014
H10,-1.046,-1.079,0.755,0.634,0.626,-0.378
H11,1.259,-1.307,-0.620,-0.007,-0.093,0.236

CN(C)N[C@H](C(=O)O)C1CCC1

Energy above the relaxed shape: 1.320 eV

atom,x (Å),y (Å),z (Å),Fx (eV/Å),Fy (eV/Å),Fz (eV/Å)
C1,-1.713,-1.816,2.093,-1.377,-1.684,1.518
N2,-0.798,-0.837,1.807,-0.346,3.882,-4.586
C3,0.501,-0.961,2.322,-0.212,-1.428,1.585
N4,-0.765,-0.799,0.247,0.730,-0.049,1.959
C5,-0.402,0.576,-0.220,1.157,-1.920,0.063
C6,-1.522,1.533,-0.117,-1.725,0.937,0.657
O7,-1.904,2.261,-1.008,0.391,-0.696,0.907
O8,-2.101,1.552,1.115,-0.594,1.422,-1.525
C9,0.000,0.427,-1.643,0.676,-1.064,-2.233
C10,0.788,1.588,-2.228,-0.273,3.244,0.993
C11,2.144,0.853,-2.013,-0.870,2.825,1.910
C12,1.322,-0.380,-1.896,0.900,-2.329,3.276
H13,-1.801,-1.799,3.159,-0.233,-0.359,0.965
H14,-1.317,-2.783,1.830,-0.208,-0.875,-0.355
H15,-2.736,-1.664,1.720,0.715,0.160,-0.348
H16,0.392,-0.890,3.406,0.249,-0.407,0.129
H17,1.159,-0.180,2.083,0.626,1.141,-0.813
H18,0.935,-1.919,2.033,0.377,-0.289,0.149
H19,0.031,-1.456,0.036,-0.882,1.025,-0.117
H20,0.436,0.944,0.388,0.018,0.249,-0.132
H21,-1.719,0.880,1.660,0.753,-1.233,0.715
H22,-0.851,0.114,-2.282,0.365,0.074,0.693
H23,0.642,1.793,-3.280,-0.395,-0.321,-0.229
H24,0.541,2.598,-1.707,0.821,-1.559,-0.775
H25,2.785,1.007,-2.823,1.206,-0.235,-1.119
H26,2.632,1.265,-1.076,-0.427,-0.947,-0.934
H27,1.733,-1.093,-1.065,-0.992,0.993,-1.129
H28,1.370,-0.972,-2.765,-0.450,-0.556,-1.223